## Calculated bonds broken and formed (isolated molecules, 298.15 K, bond dissociation enthalpies in kJ/mol, machine-learned potential, ±2 kJ/mol)

CC(C)CBC(=O)O + hydrogen fluoride (F) → CC(C)F + CBC(=O)O: ΔH 23.7 kJ/mol
  broken: C-C in CC(C)CBC(=O)O 333.2, F-H in hydrogen fluoride (F) 570.3
  formed: C-F in CC(C)F 482.4, C-H in CBC(=O)O 397.4